Bond dissociation enthalpy by substituent, calculated (gas phase, 298.15 K, ±0.02 eV):

substituent: molecule | product | bond dissociation enthalpy (eV)
methyl: Cc1cccc(C=O)c1 | Cc1c[c]cc(C=O)c1 + [H] | 4.887
ethyl: CCc1cccc(C=O)c1 | CCc1c[c]cc(C=O)c1 + [H] | 4.887
aminomethyl: NCc1cccc(C=O)c1 | NCc1c[c]cc(C=O)c1 + [H] | 4.888
tert-butyl: CC(C)(C)c1cccc(C=O)c1 | CC(C)(C)c1c[c]cc(C=O)c1 + [H] | 4.889
benzyl: O=Cc1cccc(Cc2ccccc2)c1 | O=Cc1c[c]cc(Cc2ccccc2)c1 + [H] | 4.891
isopropyl: CC(C)c1cccc(C=O)c1 | CC(C)c1c[c]cc(C=O)c1 + [H] | 4.892
phenyl: O=Cc1cccc(-c2ccccc2)c1 | O=Cc1c[c]cc(-c2ccccc2)c1 + [H] | 4.893
hydroxymethyl: O=Cc1cccc(CO)c1 | O=Cc1c[c]cc(CO)c1 + [H] | 4.898
acetamido: CC(=O)Nc1cccc(C=O)c1 | CC(=O)Nc1c[c]cc(C=O)c1 + [H] | 4.900
methylthio: CSc1cccc(C=O)c1 | CSc1c[c]cc(C=O)c1 + [H] | 4.900
hydroxy: O=Cc1cccc(O)c1 | O=Cc1c[c]cc(O)c1 + [H] | 4.905
mercapto: O=Cc1cccc(S)c1 | O=Cc1c[c]cc(S)c1 + [H] | 4.905
methoxycarbonyl: COC(=O)c1cccc(C=O)c1 | COC(=O)c1c[c]cc(C=O)c1 + [H] | 4.907
acetoxy: CC(=O)Oc1cccc(C=O)c1 | CC(=O)Oc1c[c]cc(C=O)c1 + [H] | 4.912
carboxy: O=Cc1cccc(C(=O)O)c1 | O=Cc1c[c]cc(C(=O)O)c1 + [H] | 4.913
formyl: O=Cc1cccc(C=O)c1 | O=Cc1c[c]cc(C=O)c1 + [H] | 4.913
carbamoyl: NC(=O)c1cccc(C=O)c1 | NC(=O)c1c[c]cc(C=O)c1 + [H] | 4.913
methylsulfonyl: CS(=O)(=O)c1cccc(C=O)c1 | CS(=O)(=O)c1c[c]cc(C=O)c1 + [H] | 4.919
trifluoromethyl: O=Cc1cccc(C(F)(F)F)c1 | O=Cc1c[c]cc(C(F)(F)F)c1 + [H] | 4.924
cyano: N#Cc1cccc(C=O)c1 | N#Cc1c[c]cc(C=O)c1 + [H] | 4.926